Computed conformers (isolated molecules, atoms numbered as in the SMILES, hydrogens last, machine-learned potential, ±0.4 kJ/mol)

c1cc2c([nH]1)[C@@H]1SCCC[C@H]1OCC2:

| conformer | shape | energy above the lowest (kJ/mol) |
| --- | --- | --- |
| 1 | C4 on C6 equatorial; O12 on C11 equatorial | 0.00 |
| 2 | C4 on C6 equatorial; O12 on C11 equatorial | 7.41 |
| 3 | differs in other angles | 16.33 |
| 4 | differs in other angles | 23.92 |

c1cc2c([nH]1)C[C@@H](N[C@@H]1C[C@@]34CCC[C@@H]3C[C@H]14)NCNC2:

| conformer | shape | energy above the lowest (kJ/mol) |
| --- | --- | --- |
| 1 | C6-C7-N8-C9 -178°; C7-N8-C9-C10 151° | 0.00 |
| 2 | C6-C7-N8-C9 -70°; C7-N8-C9-C10 -172° | 9.72 |
| 3 | C6-C7-N8-C9 63°; C7-N8-C9-C10 -105° | 11.32 |
| 4 | C6-C7-N8-C9 178°; C7-N8-C9-C10 168° | 17.65 |
| 5 | C6-C7-N8-C9 -180°; C7-N8-C9-C10 157° | 19.69 |

c1cc2c([nH]1)C[C@@H](N[C@@H]1C[C@]34CCC[C@@H]3C[C@H]14)NCNC2:

| conformer | shape | energy above the lowest (kJ/mol) |
| --- | --- | --- |
| 1 | C6-C7-N8-C9 -79°; C7-N8-C9-C10 -169° | 0.00 |
| 2 | C6-C7-N8-C9 -174°; C7-N8-C9-C10 178° | 3.64 |
| 3 | C6-C7-N8-C9 179°; C7-N8-C9-C10 -84° | 5.02 |
| 4 | C6-C7-N8-C9 -169°; C7-N8-C9-C10 -92° | 12.91 |
| 5 | C6-C7-N8-C9 -76°; C7-N8-C9-C10 -72° | 14.30 |